## Enthalpies of homolysis of C#CCC(C)=NO (computed, isolated molecules, 298.15 K, ±0.4 kcal/mol)

bond: radicals formed; enthalpy of homolysis (kcal/mol)
C-H: [C]#CCC(C)=NO + hydrogen atom ([H]); 133.6
C-C: [C]#C + [CH2]C(C)=NO; 110.9
C-C: C#CC[C]=NO + methyl radical ([CH3]); 99.7
C-H: C#CCC([CH2])=NO + hydrogen atom ([H]); 88.7
O-H: C#CCC(C)=N[O] + hydrogen atom ([H]); 85.9
C-C: C#C[CH2] + C[C]=NO; 84.5
C-H: C#C[CH]C(C)=NO + hydrogen atom ([H]); 79.4
N-O: C#CCC(C)=[N] + hydroxyl radical ([OH]); 62.4